**Calculated geometry of C[Si](C)(C)[C@@]12CCCCc3cncnc3[C@@H]1CCCC2, C17H28N2Si (isolated molecules, Å, at the energy minimum)**

Rotational constants (GHz): 0.412, 0.303, 0.264

48
C17H28N2Si
C -2.2035 1.2305 0.0732
H -0.2545 1.9494 -0.2462
H -2.0121 -1.3023 3.2971
C -0.1787 -0.0743 -0.8988
H -1.7188 -1.5457 -0.4659
H 2.0323 2.4570 -0.6041
H -2.3198 -0.8155 1.6541
H 1.8202 -1.9978 -2.5721
H -2.1747 2.5677 -1.6132
C 1.3482 1.8301 3.0064
C -0.6296 -1.5174 -0.5771
N 0.8130 1.8217 1.7901
H 1.7618 -0.5635 -3.5990
H 0.8888 -1.6577 0.9632
H -3.7335 1.8036 -1.3339
C -2.2753 0.5367 -2.3102
H 2.9347 -1.5943 0.2562
C 2.1689 1.8568 -1.5045
H 1.5923 2.3079 -2.3118
C 0.1019 0.1203 3.7424
H -0.2917 1.2192 -2.6490
C -0.8972 -2.4168 1.8332
H -2.5798 0.8076 -3.3226
H -2.4577 2.0050 0.8000
H 2.1088 2.5773 3.1924
H -0.3169 -2.8672 2.6420
C 2.8642 -0.5078 0.2043
H -0.1752 -0.5459 4.5529
H -2.8088 -0.3834 -2.0582
H 3.2562 -1.0025 -2.7764
C -0.5307 -0.0078 2.5085
C -0.6816 1.0065 0.1077
H -2.7569 0.3368 0.3564
C -0.7673 0.3017 -2.2887
H 3.8632 -0.1262 -0.0222
H -1.6972 -3.1193 1.5877
N 1.0426 1.0226 4.0186
C 0.0180 -2.2176 0.6324
H 2.5878 -0.1299 1.1879
C -0.1294 0.9019 1.5164
C -1.5318 -1.1160 2.3350
H -0.5096 -0.4832 -3.0024
H 3.2230 1.9099 -1.7861
C 2.1697 -0.9685 -2.6731
Si 1.7251 0.0685 -1.1740
H -0.4235 -2.1110 -1.4710
C -2.6568 1.6290 -1.3237
H 0.3920 -3.1962 0.3262